**Computed electron affinities of radicals (gas phase, 298.15 K, ±0.5 kcal/mol)**

radical: anion, electron affinity (kcal/mol)
[O]C1CC(C(F)(F)F)C1: [O-]C1CC(C(F)(F)F)C1, 55.4